# Bond lengths and angles (computed, isolated molecules, atoms numbered as in the SMILES, hydrogens last)

## Cc1ccc(C=C=CBr)cc1

{"bond": "C1-C2", "length_angstrom": 1.502}
{"bond": "C2:C3", "length_angstrom": 1.393}
{"bond": "C3:C4", "length_angstrom": 1.390}
{"bond": "C4:C5", "length_angstrom": 1.395}
{"bond": "C5-C6", "length_angstrom": 1.467}
{"bond": "C6=C7", "length_angstrom": 1.314}
{"bond": "C7=C8", "length_angstrom": 1.298}
{"bond": "C8-Br9", "length_angstrom": 1.902}
{"bond": "C5:C10", "length_angstrom": 1.398}
{"bond": "C10:C11", "length_angstrom": 1.385}
{"bond": "C11:C2", "length_angstrom": 1.397}

{"angle": "C1-C2-C3", "value_degrees": 121.0}
{"angle": "C1-C2-C11", "value_degrees": 120.9}
{"angle": "C3-C2-C11", "value_degrees": 118.1}
{"angle": "C2-C3-C4", "value_degrees": 120.9}
{"angle": "C3-C4-C5", "value_degrees": 120.7}
{"angle": "C4-C5-C6", "value_degrees": 119.5}
{"angle": "C4-C5-C10", "value_degrees": 118.6}
{"angle": "C6-C5-C10", "value_degrees": 122.0}
{"angle": "C5-C6-C7", "value_degrees": 125.0}
{"angle": "C6-C7-C8", "value_degrees": 179.1}
{"angle": "C7-C8-Br9", "value_degrees": 121.8}
{"angle": "C5-C10-C11", "value_degrees": 120.4}
{"angle": "C10-C11-C2", "value_degrees": 121.2}

## Cc1ccc(C=C=CC2CC2)cc1

{"bond": "C1-C2", "length_angstrom": 1.502}
{"bond": "C2:C3", "length_angstrom": 1.391}
{"bond": "C3:C4", "length_angstrom": 1.392}
{"bond": "C4:C5", "length_angstrom": 1.393}
{"bond": "C5-C6", "length_angstrom": 1.471}
{"bond": "C6=C7", "length_angstrom": 1.314}
{"bond": "C7=C8", "length_angstrom": 1.309}
{"bond": "C8-C9", "length_angstrom": 1.479}
{"bond": "C9-C10", "length_angstrom": 1.507}
{"bond": "C10-C11", "length_angstrom": 1.499}
{"bond": "C5:C12", "length_angstrom": 1.399}
{"bond": "C12:C13", "length_angstrom": 1.384}
{"bond": "C13:C2", "length_angstrom": 1.399}
{"bond": "C11-C9", "length_angstrom": 1.508}

{"angle": "C1-C2-C3", "value_degrees": 121.4}
{"angle": "C1-C2-C13", "value_degrees": 120.6}
{"angle": "C3-C2-C13", "value_degrees": 118.0}
{"angle": "C2-C3-C4", "value_degrees": 121.0}
{"angle": "C3-C4-C5", "value_degrees": 120.9}
{"angle": "C4-C5-C6", "value_degrees": 119.6}
{"angle": "C4-C5-C12", "value_degrees": 118.3}
{"angle": "C6-C5-C12", "value_degrees": 122.1}
{"angle": "C5-C6-C7", "value_degrees": 125.0}
{"angle": "C6-C7-C8", "value_degrees": 179.0}
{"angle": "C7-C8-C9", "value_degrees": 124.4}
{"angle": "C8-C9-C10", "value_degrees": 118.8}
{"angle": "C8-C9-C11", "value_degrees": 118.8}
{"angle": "C10-C9-C11", "value_degrees": 59.6}

## Cc1ccc(C=C=CS)cc1

{"bond": "C1-C2", "length_angstrom": 1.502}
{"bond": "C2:C3", "length_angstrom": 1.398}
{"bond": "C3:C4", "length_angstrom": 1.385}
{"bond": "C4:C5", "length_angstrom": 1.398}
{"bond": "C5-C6", "length_angstrom": 1.470}
{"bond": "C6=C7", "length_angstrom": 1.314}
{"bond": "C7=C8", "length_angstrom": 1.305}
{"bond": "C8-S9", "length_angstrom": 1.768}
{"bond": "C5:C10", "length_angstrom": 1.394}
{"bond": "C10:C11", "length_angstrom": 1.390}
{"bond": "C11:C2", "length_angstrom": 1.392}

{"angle": "C1-C2-C3", "value_degrees": 120.8}
{"angle": "C1-C2-C11", "value_degrees": 121.1}
{"angle": "C3-C2-C11", "value_degrees": 118.1}
{"angle": "C2-C3-C4", "value_degrees": 121.2}
{"angle": "C3-C4-C5", "value_degrees": 120.5}
{"angle": "C4-C5-C6", "value_degrees": 122.0}
{"angle": "C4-C5-C10", "value_degrees": 118.4}
{"angle": "C6-C5-C10", "value_degrees": 119.6}
{"angle": "C5-C6-C7", "value_degrees": 125.1}
{"angle": "C6-C7-C8", "value_degrees": 178.6}
{"angle": "C7-C8-S9", "value_degrees": 125.8}
{"angle": "C5-C10-C11", "value_degrees": 120.8}
{"angle": "C10-C11-C2", "value_degrees": 121.0}

## Cc1ccc(C=C=Cc2ccc(C)cc2)cc1

{"bond": "C1-C2", "length_angstrom": 1.502}
{"bond": "C2:C3", "length_angstrom": 1.392}
{"bond": "C3:C4", "length_angstrom": 1.391}
{"bond": "C4:C5", "length_angstrom": 1.394}
{"bond": "C5-C6", "length_angstrom": 1.471}
{"bond": "C6=C7", "length_angstrom": 1.312}
{"bond": "C7=C8", "length_angstrom": 1.312}
{"bond": "C8-C9", "length_angstrom": 1.471}
{"bond": "C9:C10", "length_angstrom": 1.393}
{"bond": "C10:C11", "length_angstrom": 1.392}
{"bond": "C11:C12", "length_angstrom": 1.391}
{"bond": "C12-C13", "length_angstrom": 1.502}
{"bond": "C12:C14", "length_angstrom": 1.399}
{"bond": "C14:C15", "length_angstrom": 1.384}
{"bond": "C5:C16", "length_angstrom": 1.398}
{"bond": "C16:C17", "length_angstrom": 1.386}
{"bond": "C17:C2", "length_angstrom": 1.398}
{"bond": "C15:C9", "length_angstrom": 1.399}

{"angle": "C1-C2-C3", "value_degrees": 121.1}
{"angle": "C1-C2-C17", "value_degrees": 120.8}
{"angle": "C3-C2-C17", "value_degrees": 118.0}
{"angle": "C2-C3-C4", "value_degrees": 121.0}
{"angle": "C3-C4-C5", "value_degrees": 120.8}
{"angle": "C4-C5-C6", "value_degrees": 119.5}
{"angle": "C4-C5-C16", "value_degrees": 118.4}
{"angle": "C6-C5-C16", "value_degrees": 122.1}
{"angle": "C5-C6-C7", "value_degrees": 125.2}
{"angle": "C6-C7-C8", "value_degrees": 179.0}
{"angle": "C7-C8-C9", "value_degrees": 124.9}
{"angle": "C8-C9-C10", "value_degrees": 119.7}
{"angle": "C8-C9-C15", "value_degrees": 121.9}
{"angle": "C10-C9-C15", "value_degrees": 118.4}

## ClC=C=Cc1ccc(Cl)cc1

{"bond": "Cl1-C2", "length_angstrom": 1.738}
{"bond": "C2=C3", "length_angstrom": 1.302}
{"bond": "C3=C4", "length_angstrom": 1.313}
{"bond": "C4-C5", "length_angstrom": 1.468}
{"bond": "C5:C6", "length_angstrom": 1.395}
{"bond": "C6:C7", "length_angstrom": 1.390}
{"bond": "C7:C8", "length_angstrom": 1.387}
{"bond": "C8-Cl9", "length_angstrom": 1.730}
{"bond": "C8:C10", "length_angstrom": 1.392}
{"bond": "C10:C11", "length_angstrom": 1.385}
{"bond": "C11:C5", "length_angstrom": 1.398}

{"angle": "Cl1-C2-C3", "value_degrees": 122.4}
{"angle": "C2-C3-C4", "value_degrees": 178.8}
{"angle": "C3-C4-C5", "value_degrees": 124.8}
{"angle": "C4-C5-C6", "value_degrees": 119.4}
{"angle": "C4-C5-C11", "value_degrees": 121.8}
{"angle": "C6-C5-C11", "value_degrees": 118.8}
{"angle": "C5-C6-C7", "value_degrees": 121.0}
{"angle": "C6-C7-C8", "value_degrees": 119.0}
{"angle": "C7-C8-Cl9", "value_degrees": 119.6}
{"angle": "C7-C8-C10", "value_degrees": 121.1}
{"angle": "Cl9-C8-C10", "value_degrees": 119.4}
{"angle": "C8-C10-C11", "value_degrees": 119.3}
{"angle": "C10-C11-C5", "value_degrees": 120.8}

## ClC=C=Cc1cccs1

{"bond": "Cl1-C2", "length_angstrom": 1.739}
{"bond": "C2=C3", "length_angstrom": 1.301}
{"bond": "C3=C4", "length_angstrom": 1.314}
{"bond": "C4-C5", "length_angstrom": 1.457}
{"bond": "C5:C6", "length_angstrom": 1.373}
{"bond": "C6:C7", "length_angstrom": 1.416}
{"bond": "C7:C8", "length_angstrom": 1.368}
{"bond": "C8:S9", "length_angstrom": 1.708}
{"bond": "S9:C5", "length_angstrom": 1.721}

{"angle": "Cl1-C2-C3", "value_degrees": 122.4}
{"angle": "C2-C3-C4", "value_degrees": 179.0}
{"angle": "C3-C4-C5", "value_degrees": 123.9}
{"angle": "C4-C5-C6", "value_degrees": 129.1}
{"angle": "C4-C5-S9", "value_degrees": 120.0}
{"angle": "C6-C5-S9", "value_degrees": 110.9}
{"angle": "C5-C6-C7", "value_degrees": 112.7}
{"angle": "C6-C7-C8", "value_degrees": 112.6}
{"angle": "C7-C8-S9", "value_degrees": 111.6}
{"angle": "C8-S9-C5", "value_degrees": 92.3}